Isomers (calculated, gas phase, 298.15 K):

C9H15NO2 (±0.2 kcal/mol):

isomer	ΔH relative to the lowest isomer listed (kcal/mol)
O/N=C\[C@@H]1CCCC[C@@H]2OC[C@@H]12	3.9
O/N=C/[C@@H]1CCCC[C@@H]2OC[C@H]12	1.3
O/N=C/[C@@H]1CCCC[C@H]2OC[C@H]12	4.5
O/N=C/[C@@H]1CCCC[C@H]2OC[C@@H]12	0.0

C9H8F3NO2 (±0.7 kcal/mol):

isomer	ΔH relative to the lowest isomer listed (kcal/mol)
FC(F)(F)O/C=N/COc1ccccc1	34.3
NCc1ccc(C(=O)O)cc1C(F)(F)F	0.0
O=C[C@@H](Cc1ccncc1)OC(F)(F)F	26.9
O=C(Cc1ccncc1)[C@@H](O)C(F)(F)F	22.2
NC(=O)c1cc(CO)ccc1C(F)(F)F	5.9
NCOC(=O)c1cccc(C(F)(F)F)c1	3.8

C10H11NO2 (±0.2 kcal/mol):

isomer	ΔH relative to the lowest isomer listed (kcal/mol)
CC(=O)N/C=C\C=C\c1ccco1	0.1
CC(=O)N/C=C\C=C/c1ccco1	2.1
CC(=O)N/C=C/C=C/c1ccco1	0.0
CC(=O)N/C=C/C=C\c1ccco1	1.0

C6H12N2O2 (±0.5 kcal/mol):

isomer	ΔH relative to the lowest isomer listed (kcal/mol)
CN(C)[C@@H]1C[C@H](N)C(=O)O1	36.0
CC(CC(N)=O)CC(N)=O	0.0
CCOCC(=O)N[C@@H]1CN1	61.8

C10H16F3N (±0.2 kcal/mol):

isomer	ΔH relative to the lowest isomer listed (kcal/mol)
C=C[C@@H]1CC[C@H](NC)C[C@H]1C(F)(F)F	3.0
C=C[C@@H]1CC[C@@H](NC)C[C@H]1C(F)(F)F	0.0
C=C[C@@H]1CC[C@@H](NC)C[C@@H]1C(F)(F)F	1.0
C=C[C@@H]1CC[C@H](NC)C[C@@H]1C(F)(F)F	1.1

C5H9F3O4 (±0.2 kcal/mol):

isomer	ΔH relative to the lowest isomer listed (kcal/mol)
OCC[C@@H](O)[C@@H](O)OC(F)(F)F	0.0
OCC[C@@H](O)[C@H](O)OC(F)(F)F	0.0

C18H18 (±0.8 kcal/mol):

isomer	ΔH relative to the lowest isomer listed (kcal/mol)
C(=C\c1cccc(-c2ccccc2)c1)/CC1CC1	6.7
C(#CCCc1ccccc1)CCc1ccccc1	12.8
C=CC/C=C/c1cccc(Cc2ccccc2)c1	2.8
C=Cc1cccc(/C=C/CCc2ccccc2)c1	0.0
C(=C/c1cccc(C2CC2)c1)/Cc1ccccc1	8.3

C7H13FO (±0.19 kcal/mol):

isomer	ΔH relative to the lowest isomer listed (kcal/mol)
CC(C)[C@@H]1CO[C@H](F)C1	0.8
CC(C)[C@@H]1CO[C@@H](F)C1	0.0